**Isomers, computed (isolated molecules, 298.15 K)**

C19H29NO2 (±1.3 kJ/mol)

| isomer | enthalpy above the lowest of these (kJ/mol) |
| --- | --- |
| C[C@@]1(O[C@@H]2C[C@@H]3CCCC[C@H]3c3ccoc32)CCCCCN1 | 0 |
| C[C@@]1(O[C@H]2C[C@@H]3CCCC[C@@H]3c3ccoc32)CCCCCN1 | 4 |
| C[C@@]1(O[C@@H]2C[C@@H]3CCCC[C@@H]3c3ccoc32)CCCCCN1 | 12 |
| C[C@@]1(O[C@@H]2C[C@H]3CCCC[C@H]3c3ccoc32)CCCCCN1 | 12 |

C10H12F3N5O4 (±1.3 kJ/mol)

| isomer | enthalpy above the lowest of these (kJ/mol) |
| --- | --- |
| CC/C(=N\O)[C@@H]1CNc2nc[nH]c2[C@]1(OC(F)(F)F)[N+](=O)[O-] | 0 |
| CC/C(=N/O)[C@@H]1CNc2nc[nH]c2[C@]1(OC(F)(F)F)[N+](=O)[O-] | 4 |
| CC/C(=N\O)[C@@H]1CNc2nc[nH]c2[C@@]1(OC(F)(F)F)[N+](=O)[O-] | 4 |
| CC/C(=N/O)[C@@H]1CNc2nc[nH]c2[C@@]1(OC(F)(F)F)[N+](=O)[O-] | 5 |

C9H8BrNS (±2 kJ/mol)

| isomer | enthalpy above the lowest of these (kJ/mol) |
| --- | --- |
| CSc1cc2cccc(Br)c2[nH]1 | 0 |
| CSc1c[nH]c2cc(Br)ccc12 | 4 |
| CSc1cccc2cc(Br)[nH]c12 | 8 |
| N#Cc1ccc(CSCBr)cc1 | 33 |

C14H14O2 (±1.1 kJ/mol)

| isomer | enthalpy above the lowest of these (kJ/mol) |
| --- | --- |
| CC#C[C@@H](O)/C=C/C(=O)Cc1ccccc1 | 0 |
| CC#C[C@@H](O)/C=C\C(=O)Cc1ccccc1 | 3 |

C9H18NP (±0.9 kJ/mol)

| isomer | enthalpy above the lowest of these (kJ/mol) |
| --- | --- |
| C/N=C(\CP(C)C)C1CCC1 | 0 |
| C/N=C(/CP(C)C)C1CCC1 | 2 |

C14H13NO3 (±1.2 kJ/mol)

| isomer | enthalpy above the lowest of these (kJ/mol) |
| --- | --- |
| O=C(CCc1ccccc1)O/N=C\c1ccco1 | 0 |
| O=C(CCc1ccccc1)O/N=C/c1ccco1 | 3 |